## Calculated conformers (gas phase, atoms numbered as in the SMILES, hydrogens last, from a machine-learned potential, ±0.004 eV)

### CC(C)c1nccc(C(F)(F)F)n1

conformer: shape | energy above the lowest (eV)
- 1: C1-C2-C4-N5 110°; C7-C8-C9-F10 0° | 0.000
- 2: C1-C2-C4-N5 59°; C7-C8-C9-F10 -120° | 0.002

### NC(=O)CO[N+](=O)[O-]

- 1: H9-N1-C2-O3 173°; N1-C2-C4-O5 -15°; C2-C4-O5-N6 -77°; C4-O5-N6-O7 -4° | 0.000
- 2: H9-N1-C2-O3 -179°; N1-C2-C4-O5 -1°; C2-C4-O5-N6 180°; C4-O5-N6-O7 0° | 0.015
- 3: H9-N1-C2-O3 -163°; N1-C2-C4-O5 -163°; C2-C4-O5-N6 67°; C4-O5-N6-O7 6° | 0.072
- 4: H9-N1-C2-O3 -6°; N1-C2-C4-O5 178°; C2-C4-O5-N6 180°; C4-O5-N6-O7 -180° | 0.210